# Vibrations, calculated (gas phase, harmonic)

## CC(=O)CC[C@@H](C)OC(=O)CCC#N, C10H15NO3

Frequencies (harmonic, cm-1): 27, 45, 55, 70, 91, 106, 112, 122, 159, 204, 227, 233, 271, 294, 309, 364, 386, 423, 459, 477, 500, 560, 601, 627, 679, 764, 789, 844, 864, 885, 924, 936, 983, 988, 1021, 1030, 1037, 1070, 1113, 1152, 1167, 1201, 1206, 1226, 1249, 1278, 1282, 1350, 1367, 1376, 1385, 1410, 1416, 1419, 1429, 1467, 1469, 1471, 1473, 1475, 1485, 1498, 1506, 1771, 1782, 2298, 3034, 3046, 3048, 3050, 3071, 3083, 3084, 3104, 3118, 3120, 3127, 3135, 3138, 3139, 3164
Zero-point energy: 632 kJ/mol
Entropy at 298.15 K (vibrations below 60 cm^-1 counted as 60): 528.9 J/(mol K)
Rotational constants (GHz): 0.823, 0.576, 0.400

## CNc1ccccc1C(=O)OCCCO, C11H15NO3

Frequencies (harmonic, cm-1): 33, 37, 45, 75, 91, 126, 134, 178, 205, 226, 248, 263, 281, 319, 355, 401, 429, 445, 522, 538, 556, 561, 609, 680, 716, 763, 775, 810, 814, 852, 860, 887, 944, 974, 993, 1009, 1065, 1084, 1097, 1103, 1117, 1120, 1159, 1161, 1180, 1204, 1223, 1276, 1280, 1292, 1337, 1348, 1361, 1372, 1392, 1420, 1435, 1466, 1472, 1490, 1498, 1500, 1507, 1518, 1532, 1569, 1635, 1656, 1728, 3011, 3032, 3039, 3062, 3084, 3092, 3102, 3142, 3154, 3183, 3206, 3215, 3226, 3588, 3846
Zero-point energy: 660 kJ/mol
Entropy at 298.15 K (vibrations below 60 cm^-1 counted as 60): 518.3 J/(mol K)
Rotational constants (GHz): 1.231, 0.274, 0.231

## CC(=O)Nc1nccc(N(C)C)n1, C8H12N4O

Frequencies (harmonic, cm-1): 39, 58, 73, 96, 112, 125, 145, 192, 220, 245, 252, 323, 383, 410, 462, 507, 555, 566, 586, 693, 705, 719, 791, 796, 814, 836, 963, 996, 1002, 1024, 1062, 1066, 1090, 1136, 1144, 1164, 1219, 1271, 1292, 1329, 1366, 1385, 1419, 1431, 1447, 1459, 1473, 1480, 1491, 1500, 1514, 1516, 1530, 1581, 1609, 1647, 1757, 3016, 3024, 3072, 3093, 3114, 3149, 3150, 3170, 3176, 3178, 3245, 3608
Zero-point energy: 539 kJ/mol
Entropy at 298.15 K (vibrations below 60 cm^-1 counted as 60): 481.2 J/(mol K)
Rotational constants (GHz): 1.886, 0.428, 0.351

## OCC[C@@]12CCCC[C@@H]1O[C@@H](C(F)F)S2, C10H16F2O2S

Frequencies (harmonic, cm-1): 36, 64, 74, 102, 130, 158, 181, 196, 207, 247, 267, 296, 345, 357, 361, 393, 401, 448, 466, 503, 534, 575, 584, 641, 701, 783, 808, 835, 859, 886, 913, 931, 940, 974, 1014, 1038, 1060, 1073, 1083, 1091, 1110, 1115, 1126, 1149, 1165, 1176, 1195, 1212, 1231, 1244, 1287, 1295, 1325, 1335, 1359, 1369, 1373, 1378, 1382, 1390, 1395, 1400, 1409, 1419, 1439, 1473, 1482, 1486, 1497, 1507, 1516, 3022, 3028, 3039, 3042, 3045, 3046, 3064, 3068, 3080, 3089, 3089, 3093, 3100, 3112, 3112, 3850
Zero-point energy: 680 kJ/mol
Entropy at 298.15 K (vibrations below 60 cm^-1 counted as 60): 503.4 J/(mol K)
Rotational constants (GHz): 0.735, 0.412, 0.360